Computed conformers (gas phase, atoms numbered as in the SMILES, hydrogens last, machine-learned potential, ±0.4 kJ/mol)

**CSC(=C=O)Cc1ccc(F)cc1**

conformer	shape	ΔE (kJ/mol)
1	C1-S2-C3-C4 94°; S2-C3-C6-C7 61°; C3-C6-C7-C8 78°	0.00
2	C1-S2-C3-C4 -99°; S2-C3-C6-C7 64°; C3-C6-C7-C8 -99°	5.59
3	C1-S2-C3-C4 100°; S2-C3-C6-C7 -61°; C3-C6-C7-C8 116°	5.59
4	C1-S2-C3-C4 101°; S2-C3-C6-C7 -60°; C3-C6-C7-C8 107°	5.63

**CC(=O)Nc1cccc(C(=O)Cc2ncccn2)c1**

conformer	shape	ΔE (kJ/mol)
1	C1-C2-N4-C5 -178°; C2-N4-C5-C6 -3°; C8-C9-C10-O11 -168°; C9-C10-C12-C13 59°; C10-C12-C13-N14 46°	0.00
2	C1-C2-N4-C5 -177°; C2-N4-C5-C6 -3°; C8-C9-C10-O11 180°; C9-C10-C12-C13 179°; C10-C12-C13-N14 90°	0.59
3	C1-C2-N4-C5 177°; C2-N4-C5-C6 -178°; C8-C9-C10-O11 0°; C9-C10-C12-C13 179°; C10-C12-C13-N14 90°	1.98
4	C1-C2-N4-C5 178°; C2-N4-C5-C6 5°; C8-C9-C10-O11 13°; C9-C10-C12-C13 59°; C10-C12-C13-N14 53°	2.07

**C[Si](C)(C)/C=C/C=C/Cl**

conformer	shape	ΔE (kJ/mol)
1	C1-Si2-C5-C6 60°; C5-C6-C7-C8 -180°	0.00
2	C1-Si2-C5-C6 -122°; C5-C6-C7-C8 33°	7.61

**C[Si](C)(C)/C=C/C=C\Cl**

conformer	shape	ΔE (kJ/mol)
1	C1-Si2-C5-C6 61°; C5-C6-C7-C8 180°	0.00
2	C1-Si2-C5-C6 -120°; C5-C6-C7-C8 -21°	11.54

**CC(=O)OCC(=O)SCCC(=O)O**

conformer	shape	ΔE (kJ/mol)
1	C1-C2-O4-C5 -176°; C2-O4-C5-C6 83°; O4-C5-C6-O7 -173°; C5-C6-S8-C9 -179°; C6-S8-C9-C10 -82°	0.00
2	C1-C2-O4-C5 177°; C2-O4-C5-C6 -80°; O4-C5-C6-O7 168°; C5-C6-S8-C9 179°; C6-S8-C9-C10 -76°	1.18
3	C1-C2-O4-C5 174°; C2-O4-C5-C6 -69°; O4-C5-C6-O7 -12°; C5-C6-S8-C9 179°; C6-S8-C9-C10 77°	2.77
4	C1-C2-O4-C5 175°; C2-O4-C5-C6 -70°; O4-C5-C6-O7 -12°; C5-C6-S8-C9 174°; C6-S8-C9-C10 -76°	6.25

**O=S(=O)(c1cccc(CCO)c1)[C@@H]1C[C@@H]2CCCC[C@@]2(Cl)C1**

conformer	shape	ΔE (kJ/mol)
1	O1-S2-C4-C5 157°; C7-C8-C9-C10 86°; C8-C9-C10-O11 61°; C9-C10-O11-H30 -80°; O1-S2-C13-C14 -177°; C14 on C15 equatorial; Cl21 on C20 axial; C22 on C20 equatorial	0.00
2	O1-S2-C4-C5 26°; C7-C8-C9-C10 -95°; C8-C9-C10-O11 62°; C9-C10-O11-H30 -65°; O1-S2-C13-C14 -52°; C14 on C15 equatorial; Cl21 on C20 axial; C22 on C20 equatorial	10.40
3	O1-S2-C4-C5 158°; C7-C8-C9-C10 89°; C8-C9-C10-O11 177°; C9-C10-O11-H30 65°; O1-S2-C13-C14 180°; C14 on C15 equatorial; Cl21 on C20 axial; C22 on C20 equatorial	13.40
4	O1-S2-C4-C5 -154°; C7-C8-C9-C10 93°; C8-C9-C10-O11 180°; C9-C10-O11-H30 -178°; O1-S2-C13-C14 -50°; C14 on C15 equatorial; Cl21 on C20 axial; C22 on C20 equatorial	14.28